Bond strengths, computed (isolated molecules, 298.15 K, ±0.02 eV)

COc1ccc(CCF)cc1:

| bond | radicals formed | bond dissociation enthalpy (eV) |
| --- | --- | --- |
| C-O | [CH3] + [O]c1ccc(CCF)cc1 | 2.802 |
| C-C | [CH2]c1ccc(OC)cc1 + [CH2]F | 3.453 |
| C-H | COc1ccc([CH]CF)cc1 + [H] | 3.859 |
| C-H | [CH2]Oc1ccc(CCF)cc1 + [H] | 4.234 |
| C-H | COc1ccc(C[CH]F)cc1 + [H] | 4.327 |
| C-O | C[O] + FCCc1cc[c]cc1 | 4.417 |
| C-C | COc1cc[c]cc1 + [CH2]CF | 4.531 |
| C-H | COc1c[c]c(CCF)cc1 + [H] | 4.876 |
| C-H | COc1[c]cc(CCF)cc1 + [H] | 4.882 |
| C-F | [CH2]Cc1ccc(OC)cc1 + [F] | 4.929 |

COc1ccc(CCO)cc1:

| bond | radicals formed | bond dissociation enthalpy (eV) |
| --- | --- | --- |
| C-O | [CH3] + [O]c1ccc(CCO)cc1 | 2.798 |
| C-C | [CH2]c1ccc(OC)cc1 + [CH2]O | 3.266 |
| C-H | COc1ccc([CH]CO)cc1 + [H] | 3.880 |
| C-H | COc1ccc(C[CH]O)cc1 + [H] | 4.129 |
| C-O | [CH2]Cc1ccc(OC)cc1 + [OH] | 4.159 |
| C-H | [CH2]Oc1ccc(CCO)cc1 + [H] | 4.234 |
| C-O | C[O] + OCCc1cc[c]cc1 | 4.418 |
| C-C | COc1cc[c]cc1 + [CH2]CO | 4.551 |
| O-H | COc1ccc(CC[O])cc1 + [H] | 4.596 |
| C-H | COc1c[c]c(CCO)cc1 + [H] | 4.877 |
| C-H | COc1[c]cc(CCO)cc1 + [H] | 4.881 |

CP(C)CCC(F)F:

| bond | radicals formed | bond dissociation enthalpy (eV) |
| --- | --- | --- |
| C-P | C[P]C + [CH2]CC(F)F | 3.149 |
| C-P | [CH3] + C[P]CCC(F)F | 3.225 |
| C-C | [CH2]P(C)C + [CH2]C(F)F | 3.752 |
| C-C | [CH2]CP(C)C + F[CH]F | 4.088 |
| C-H | CP(C)[CH]CC(F)F + [H] | 4.133 |
| C-H | [CH2]P(C)CCC(F)F + [H] | 4.226 |
| C-H | CP(C)C[CH]C(F)F + [H] | 4.309 |
| C-H | CP(C)CC[C](F)F + [H] | 4.385 |
| C-F | CP(C)CC[CH]F + [F] | 5.272 |

CP(C)CCCCO:

| bond | radicals formed | bond dissociation enthalpy (eV) |
| --- | --- | --- |
| C-P | C[P]C + [CH2]CCCO | 3.142 |
| C-P | [CH3] + C[P]CCCCO | 3.211 |
| C-C | [CH2]P(C)C + [CH2]CCO | 3.625 |
| C-C | [CH2]CCP(C)C + [CH2]O | 3.734 |
| C-C | [CH2]CP(C)C + [CH2]CO | 3.790 |
| C-H | CP(C)CCC[CH]O + [H] | 4.038 |
| C-O | [CH2]CCCP(C)C + [OH] | 4.068 |
| C-H | CP(C)[CH]CCCO + [H] | 4.139 |
| C-H | CP(C)C[CH]CCO + [H] | 4.179 |
| C-H | [CH2]P(C)CCCCO + [H] | 4.225 |
| C-H | CP(C)CC[CH]CO + [H] | 4.265 |
| O-H | CP(C)CCCC[O] + [H] | 4.525 |

CP(C)CCCCl:

| bond | radicals formed | bond dissociation enthalpy (eV) |
| --- | --- | --- |
| C-P | C[P]C + [CH2]CCCl | 3.164 |
| C-P | [CH3] + C[P]CCCCl | 3.214 |
| C-C | [CH2]P(C)C + [CH2]CCl | 3.639 |
| C-Cl | [CH2]CCP(C)C + [Cl] | 3.696 |
| C-C | [CH2]CP(C)C + [CH2]Cl | 3.781 |
| C-H | CP(C)[CH]CCCl + [H] | 4.129 |
| C-H | CP(C)C[CH]CCl + [H] | 4.185 |
| C-H | [CH2]P(C)CCCCl + [H] | 4.229 |
| C-H | CP(C)CC[CH]Cl + [H] | 4.235 |

CP(C)CCCN:

| bond | radicals formed | bond dissociation enthalpy (eV) |
| --- | --- | --- |
| C-P | C[P]C + [CH2]CCN | 3.147 |
| C-P | [CH3] + C[P]CCCN | 3.215 |
| C-C | [CH2]CP(C)C + [CH2]N | 3.488 |
| C-C | [CH2]P(C)C + [CH2]CN | 3.646 |
| C-N | [CH2]CCP(C)C + [NH2] | 3.711 |
| C-H | CP(C)CC[CH]N + [H] | 3.977 |
| C-H | CP(C)[CH]CCN + [H] | 4.130 |
| C-H | CP(C)C[CH]CN + [H] | 4.202 |
| C-H | [CH2]P(C)CCCN + [H] | 4.219 |
| N-H | CP(C)CCC[NH] + [H] | 4.306 |

CP(C)CCS(C)=O:

| bond | radicals formed | bond dissociation enthalpy (eV) |
| --- | --- | --- |
| C-S | [CH2]CP(C)C + C[S]=O | 2.308 |
| C-S | CP(C)CC[S]=O + [CH3] | 2.366 |
| C-P | C[P]C + [CH2]CS(C)=O | 3.110 |
| C-P | [CH3] + C[P]CCS(C)=O | 3.227 |
| C-C | [CH2]P(C)C + [CH2]S(C)=O | 3.679 |
| C-H | CP(C)[CH]CS(C)=O + [H] | 4.068 |
| C-H | CP(C)C[CH]S(C)=O + [H] | 4.220 |
| C-H | [CH2]P(C)CCS(C)=O + [H] | 4.234 |
| C-H | [CH2]S(=O)CCP(C)C + [H] | 4.382 |

CS(=O)(=O)CCBr:

| bond | radicals formed | bond dissociation enthalpy (eV) |
| --- | --- | --- |
| C-S | C[S](=O)=O + [CH2]CBr | 2.953 |
| C-Br | [CH2]CS(C)(=O)=O + [Br] | 2.965 |
| C-S | [CH3] + O=[S](=O)CCBr | 3.114 |
| C-C | [CH2]S(C)(=O)=O + [CH2]Br | 3.951 |
| C-H | CS(=O)(=O)C[CH]Br + [H] | 4.206 |
| C-H | CS(=O)(=O)[CH]CBr + [H] | 4.253 |
| C-H | [CH2]S(=O)(=O)CCBr + [H] | 4.537 |